Reaction thermochemistry, calculated (gas phase, 298.15 K, machine-learned potential, ±3 kJ/mol)

reaction	reaction enthalpy (kJ/mol)	Gibbs energy of reaction (kJ/mol)
NC(=O)C1CCSC1 + chlorine, ClCl -> NC(=O)C1CCSC1Cl + hydrogen chloride, Cl	-118.7	-118.2
c1nc2c(o1)CCN2 + chlorine, ClCl -> ClC1CNc2ncoc21 + hydrogen chloride, Cl	-125.1	-123.1
CN(C)CC=CCF + methane, C -> C=CCN(C)C + CCF	14.0	6.6
O=CN1CCN(O)CC1 + hydrogen peroxide, OO -> O=C(O)N1CCN(O)CC1 + water, O	-344.0	-338.4